A molecule relaxed and distorted: calculated positions (Å); atoms in the order of the SMILES, hydrogens last

# FC(F)(F)OC1C=COC=C1

3.812 eV higher:
{"atoms": ["F", "C", "F", "F", "O", "C", "C", "C", "O", "C", "C", "H", "H", "H", "H", "H"],
 "positions": [[-0.638, -2.822, 0.1], [0.259, -2.296, 0.881], [0.179, -2.813, 2.178], [1.364, -2.695, 0.345], [0.038, -0.938, 1.045], [0.049, -0.253, -0.249], [1.328, 0.9, -0.252], [0.913, 2.13, -0.183], [-0.491, 2.635, -0.514], [-1.236, 1.712, -0.526], [-1.167, 0.348, -0.571], [0.375, -1.079, -1.097], [2.194, 0.386, -0.206], [1.593, 2.981, -0.038], [-2.343, 1.989, -0.668], [-1.934, -0.128, -0.694]]}

Relaxed:
{"atoms": ["F", "C", "F", "F", "O", "C", "C", "C", "O", "C", "C", "H", "H", "H", "H", "H"],
 "positions": [[-0.76, -2.838, 0.206], [0.212, -2.277, 0.944], [0.14, -2.775, 2.166], [1.37, -2.679, 0.397], [0.106, -0.952, 1.012], [0.127, -0.255, -0.29], [1.172, 0.797, -0.22], [0.865, 2.095, -0.225], [-0.394, 2.593, -0.348], [-1.387, 1.677, -0.507], [-1.207, 0.356, -0.521], [0.364, -1.009, -1.039], [2.207, 0.508, -0.128], [1.592, 2.886, -0.148], [-2.342, 2.157, -0.639], [-2.063, -0.284, -0.664]]}